# Conformers, calculated (gas phase, atoms numbered as in the SMILES, hydrogens last, machine-learned potential, ±0.4 kJ/mol)

## O=C(O)CCc1cccc(-c2ccc(F)cc2)c1

conformer,shape,energy above the lowest (kJ/mol)
1,O1-C2-O3-H19 -1°; O1-C2-C4-C5 -19°; C2-C4-C5-C6 -71°; C4-C5-C6-C7 -82°; C9-C10-C11-C12 -38°,0.00
2,O1-C2-O3-H19 1°; O1-C2-C4-C5 29°; C2-C4-C5-C6 70°; C4-C5-C6-C7 83°; C9-C10-C11-C12 142°,1.86
3,O1-C2-O3-H19 -1°; O1-C2-C4-C5 -27°; C2-C4-C5-C6 -72°; C4-C5-C6-C7 92°; C9-C10-C11-C12 -40°,2.05
4,O1-C2-O3-H19 0°; O1-C2-C4-C5 0°; C2-C4-C5-C6 180°; C4-C5-C6-C7 88°; C9-C10-C11-C12 -39°,3.30
5,O1-C2-O3-H19 0°; O1-C2-C4-C5 2°; C2-C4-C5-C6 -180°; C4-C5-C6-C7 94°; C9-C10-C11-C12 -141°,3.63

## Cc1nnnc(C[C@@H](O)B(O)O)c1[C@@](C=O)(NO)OC(C)(C)C

conformer,shape,energy above the lowest (kJ/mol)
1,N5-C6-C7-C8 76°; C6-C7-C8-O9 156°; C7-C8-O9-H30 71°; C7-C8-B10-O11 -150°; C8-B10-O11-H31 -1°; hydrogen bond O11-H···O9 2.27 Å; hydrogen bond O12-H···N5 1.87 Å,0.00
2,N5-C6-C7-C8 23°; C6-C7-C8-O9 -74°; C7-C8-O9-H30 59°; C7-C8-B10-O11 -148°; C8-B10-O11-H31 5°; hydrogen bond O9-H···N5 2.07 Å; hydrogen bond O11-H···O9 2.28 Å,4.30
3,N5-C6-C7-C8 -26°; C6-C7-C8-O9 -180°; C7-C8-O9-H30 -67°; C7-C8-B10-O11 81°; C8-B10-O11-H31 -1°; hydrogen bond O11-H···N5 2.12 Å,10.14
4,N5-C6-C7-C8 -61°; C6-C7-C8-O9 76°; C7-C8-O9-H30 -48°; C7-C8-B10-O11 35°; C8-B10-O11-H31 175°; hydrogen bond O9-H···N5 2.08 Å,32.94
5,N5-C6-C7-C8 -88°; C6-C7-C8-O9 60°; C7-C8-O9-H30 70°; C7-C8-B10-O11 84°; C8-B10-O11-H31 -175°,50.84

## Cc1nnnc(C[C@@H](O)B(O)O)c1[C@](C=O)(NO)OC(C)(C)C

conformer,shape,energy above the lowest (kJ/mol)
1,N5-C6-C7-C8 64°; C6-C7-C8-O9 64°; C7-C8-O9-H30 142°; C7-C8-B10-O11 55°; C8-B10-O11-H31 0°; hydrogen bond O9-H···O12 2.15 Å; hydrogen bond O18-H···O9 1.86 Å,0.00
2,N5-C6-C7-C8 98°; C6-C7-C8-O9 -166°; C7-C8-O9-H30 -151°; C7-C8-B10-O11 -103°; C8-B10-O11-H31 1°; hydrogen bond O11-H···O9 2.26 Å; hydrogen bond O18-H···O12 2.08 Å,15.55
3,N5-C6-C7-C8 96°; C6-C7-C8-O9 -177°; C7-C8-O9-H30 91°; C7-C8-B10-O11 -96°; C8-B10-O11-H31 177°; hydrogen bond O9-H···O11 2.29 Å,27.94
4,N5-C6-C7-C8 83°; C6-C7-C8-O9 -153°; C7-C8-O9-H30 -160°; C7-C8-B10-O11 80°; C8-B10-O11-H31 2°; hydrogen bond O11-H···O18 1.97 Å; hydrogen bond O12-H···O9 2.30 Å; hydrogen bond O18-H···O16 2.04 Å,33.97
5,N5-C6-C7-C8 77°; C6-C7-C8-O9 -161°; C7-C8-O9-H30 46°; C7-C8-B10-O11 64°; C8-B10-O11-H31 178°; hydrogen bond O12-H···O9 2.25 Å,46.92